## Computed vibrations (gas phase, harmonic)

### CSC(=O)CC(=O)c1ccc([N+](=O)[O-])cc1, C10H9NO4S

Vibrational wavenumbers, cm⁻¹: 6, 30, 46, 64, 81, 89, 116, 127, 164, 215, 242, 276, 295, 357, 417, 429, 450, 479, 514, 539, 571, 600, 634, 663, 692, 736, 749, 762, 808, 860, 868, 891, 942, 983, 991, 999, 1012, 1030, 1036, 1092, 1124, 1132, 1196, 1204, 1277, 1307, 1328, 1350, 1358, 1385, 1437, 1469, 1473, 1478, 1532, 1588, 1648, 1653, 1722, 1748, 3067, 3078, 3146, 3169, 3170, 3213, 3214, 3238, 3238
Zero-point energy: 112.6 kcal/mol
Entropy at 298.15 K (vibrations below 60 cm^-1 counted as 60): 529.4 J/(mol K)
Rotational constants (GHz): 0.969, 0.223, 0.203

### CO[C@@H]1[C@@H](N)OC[C@@H]1[Si](C)(C)C, C8H19NO2Si

Vibrational wavenumbers, cm⁻¹: 19, 46, 85, 103, 128, 148, 157, 164, 171, 173, 188, 195, 201, 224, 248, 271, 314, 348, 420, 442, 534, 605, 637, 678, 700, 703, 723, 762, 767, 814, 852, 861, 864, 890, 910, 944, 970, 1010, 1051, 1075, 1091, 1140, 1156, 1188, 1208, 1220, 1232, 1258, 1282, 1285, 1291, 1293, 1323, 1342, 1380, 1398, 1445, 1457, 1461, 1463, 1468, 1472, 1480, 1483, 1501, 1517, 1527, 1670, 3002, 3007, 3024, 3026, 3028, 3030, 3039, 3063, 3073, 3101, 3105, 3106, 3106, 3108, 3116, 3131, 3138, 3498, 3584
Zero-point energy: 168.3 kcal/mol
Entropy at 298.15 K (vibrations below 60 cm^-1 counted as 60): 526.6 J/(mol K)
Rotational constants (GHz): 1.138, 0.586, 0.494